**Vibrations, computed (gas phase, harmonic)**

C=C[C@@H]1CC[C@H](/N=N/c2cnc3nn[nH]c3c2)CC[C@@H]1CCO, C16H22N6O:

Harmonic vibrations (cm^-1): 8, 18, 26, 45, 57, 72, 76, 93, 113, 163, 178, 194, 221, 247, 263, 273, 276, 281, 306, 330, 359, 368, 376, 402, 423, 453, 461, 480, 496, 525, 534, 558, 606, 631, 652, 676, 697, 701, 767, 775, 807, 808, 854, 863, 876, 895, 913, 919, 931, 937, 958, 961, 994, 1000, 1006, 1022, 1030, 1031, 1056, 1076, 1087, 1097, 1106, 1114, 1129, 1144, 1154, 1174, 1194, 1206, 1228, 1247, 1249, 1272, 1282, 1285, 1306, 1314, 1316, 1324, 1329, 1334, 1342, 1355, 1361, 1372, 1380, 1392, 1398, 1401, 1403, 1407, 1414, 1438, 1453, 1468, 1476, 1491, 1492, 1494, 1512, 1528, 1536, 1575, 1616, 1662, 1686, 3014, 3022, 3026, 3028, 3030, 3034, 3038, 3043, 3045, 3054, 3067, 3071, 3078, 3079, 3089, 3136, 3147, 3187, 3219, 3229, 3678, 3860
Zero-point energy: 237.1 kcal/mol
Entropy at 298.15 K (vibrations below 60 cm^-1 counted as 60): 633.8 J/(mol K)
Rotational constants (GHz): 0.772, 0.081, 0.078

C=C[C@@H]1CC[C@H](/N=N/c2cnc3nn[nH]c3c2)CC[C@H]1CCO, C16H22N6O:

Harmonic vibrations (cm^-1): 6, 24, 36, 56, 64, 76, 99, 123, 134, 160, 180, 199, 207, 223, 255, 263, 275, 298, 331, 351, 359, 376, 406, 420, 436, 448, 467, 492, 497, 514, 529, 553, 569, 631, 652, 673, 697, 717, 784, 799, 807, 813, 829, 865, 876, 906, 920, 931, 933, 955, 958, 961, 994, 1006, 1022, 1024, 1031, 1039, 1041, 1060, 1079, 1082, 1096, 1111, 1138, 1139, 1158, 1178, 1187, 1206, 1209, 1240, 1251, 1265, 1285, 1290, 1296, 1308, 1316, 1318, 1323, 1332, 1340, 1346, 1354, 1367, 1373, 1385, 1395, 1401, 1402, 1414, 1423, 1438, 1455, 1468, 1481, 1487, 1491, 1502, 1510, 1529, 1530, 1582, 1616, 1662, 1688, 2977, 3000, 3007, 3019, 3026, 3033, 3035, 3040, 3047, 3054, 3067, 3074, 3084, 3087, 3089, 3125, 3151, 3185, 3219, 3238, 3677, 3859
Zero-point energy: 237.2 kcal/mol
Entropy at 298.15 K (vibrations below 60 cm^-1 counted as 60): 626.6 J/(mol K)
Rotational constants (GHz): 0.598, 0.092, 0.087

C[C@@H]1CN[C@H](/C=N/O)C[C@@H]1/N=C/[C@H]1CC[C@@H]2[C@@H](COC[C@H]2NO)C1, C17H30N4O3:

Harmonic vibrations (cm^-1): 7, 18, 32, 41, 72, 77, 84, 98, 109, 135, 169, 175, 189, 194, 198, 228, 243, 266, 277, 295, 299, 330, 337, 342, 364, 379, 391, 404, 408, 429, 446, 454, 484, 500, 522, 530, 569, 594, 616, 622, 646, 662, 706, 782, 791, 823, 837, 872, 884, 908, 913, 917, 934, 951, 958, 964, 967, 975, 987, 998, 1006, 1024, 1036, 1037, 1045, 1056, 1082, 1098, 1108, 1113, 1116, 1129, 1145, 1148, 1155, 1167, 1170, 1173, 1180, 1188, 1202, 1216, 1221, 1252, 1266, 1267, 1275, 1286, 1293, 1303, 1310, 1314, 1319, 1342, 1344, 1349, 1353, 1358, 1361, 1362, 1369, 1373, 1380, 1385, 1388, 1395, 1400, 1403, 1411, 1418, 1426, 1427, 1448, 1485, 1491, 1494, 1498, 1498, 1504, 1508, 1508, 1510, 1516, 1517, 1704, 1718, 2928, 2942, 2961, 2971, 2973, 2996, 3004, 3015, 3018, 3026, 3026, 3036, 3042, 3045, 3049, 3068, 3076, 3080, 3082, 3087, 3099, 3103, 3108, 3118, 3124, 3139, 3483, 3529, 3838, 3846
Zero-point energy: 299.6 kcal/mol
Entropy at 298.15 K (vibrations below 60 cm^-1 counted as 60): 672.5 J/(mol K)
Rotational constants (GHz): 0.501, 0.084, 0.080

C[C@@H]1CN[C@H](/C=N/O)C[C@@H]1/N=C/[C@H]1CC[C@H]2[C@@H](COC[C@H]2NO)C1, C17H30N4O3:

Harmonic vibrations (cm^-1): 12, 24, 29, 55, 62, 75, 97, 102, 126, 135, 157, 174, 182, 200, 207, 219, 252, 267, 280, 292, 304, 317, 325, 351, 369, 373, 385, 389, 395, 412, 420, 450, 470, 475, 506, 519, 556, 596, 634, 638, 700, 729, 752, 774, 790, 801, 828, 855, 867, 874, 921, 925, 933, 937, 950, 952, 966, 970, 985, 991, 1007, 1016, 1022, 1037, 1038, 1042, 1068, 1074, 1085, 1098, 1108, 1124, 1132, 1137, 1146, 1152, 1177, 1181, 1183, 1198, 1211, 1232, 1239, 1268, 1274, 1277, 1281, 1285, 1295, 1300, 1308, 1312, 1316, 1338, 1344, 1347, 1350, 1354, 1358, 1364, 1372, 1379, 1382, 1386, 1388, 1392, 1403, 1410, 1416, 1417, 1420, 1423, 1444, 1484, 1485, 1488, 1494, 1497, 1501, 1501, 1504, 1506, 1510, 1518, 1707, 1719, 2929, 2969, 2969, 2974, 2989, 2994, 2995, 3003, 3010, 3015, 3023, 3032, 3035, 3035, 3040, 3063, 3065, 3078, 3082, 3086, 3089, 3098, 3108, 3120, 3128, 3130, 3464, 3545, 3841, 3846
Zero-point energy: 299.2 kcal/mol
Entropy at 298.15 K (vibrations below 60 cm^-1 counted as 60): 673.8 J/(mol K)
Rotational constants (GHz): 0.583, 0.073, 0.069

C[S@@](=O)C[C@@H](O)F, C3H7FO2S:

Harmonic vibrations (cm^-1): 48, 149, 225, 250, 262, 326, 373, 395, 522, 614, 699, 734, 746, 849, 922, 959, 969, 1030, 1070, 1176, 1226, 1296, 1341, 1380, 1388, 1442, 1459, 1472, 1531, 3056, 3070, 3090, 3133, 3155, 3191, 3540
Zero-point energy: 67.3 kcal/mol
Entropy at 298.15 K (vibrations below 60 cm^-1 counted as 60): 363.7 J/(mol K)
Rotational constants (GHz): 3.221, 1.817, 1.524